Bonds broken and formed, computed (gas phase, 298.15 K, bond dissociation enthalpies in kJ/mol, from a machine-learned potential, ±2 kJ/mol)

CC(C)(C)CNS(=O)(=O)CCN + hydrogen fluoride (F) -> CC(C)(C)CF + NCCS(N)(=O)=O: ΔH 30.0 kJ/mol
  broken: C-N in CC(C)(C)CNS(=O)(=O)CCN 381.7, F-H in hydrogen fluoride (F) 570.3
  formed: C-F in CC(C)(C)CF 477.7, N-H in NCCS(N)(=O)=O 444.3

CC(C)(C)CS(=O)(=O)NCBr + hydrogen chloride (Cl) -> O=S(=O)(CCl)NCBr + isobutane (CC(C)C): ΔH 53.9 kJ/mol
  broken: C-C in CC(C)(C)CS(=O)(=O)NCBr 370.4, Cl-H in hydrogen chloride (Cl) 431.1
  formed: C-Cl in O=S(=O)(CCl)NCBr 342.7, C-H in isobutane (CC(C)C) 404.9